# Computed bonds broken and formed (isolated molecules, 298.15 K, bond dissociation enthalpies in kJ/mol, ±2 kJ/mol)

CC(=O)Oc1ccc(C(C)(C)C)cc1 + ClCl -> Cl + CC(=O)Oc1ccc(C(C)(C)C)c(Cl)c1
Broken: H-C in CC(=O)Oc1ccc(C(C)(C)C)cc1 466.6, Cl-Cl in ClCl 242.0
Formed: H-Cl in Cl 431.1, C-Cl in CC(=O)Oc1ccc(C(C)(C)C)c(Cl)c1 384.8
ΔH = 708.6 - 815.9 = -107.3 kJ/mol

C#CCC1CCC1 + F -> C#CF + CC1CCC1
Broken: C-C in C#CCC1CCC1 521.1, F-H in F 570.3
Formed: C-F in C#CF 542.4, C-H in CC1CCC1 420.4
ΔH = 1091.4 - 962.8 = 128.6 kJ/mol